## Reaction thermochemistry (calculated, gas phase, 298.15 K, from a machine-learned potential, ±0.7 kcal/mol)

reaction	type	reaction enthalpy (kcal/mol)	Gibbs energy of reaction (kcal/mol)
CC(C)(C)C1CCC(F)C1 + chlorine, ClCl = CC(C)(C)C1CCC(F)(Cl)C1 + hydrogen chloride, Cl	chlorination of a saturated carbon	-32.4	-31.5
CC(C)(C)C1CCC(F)C1 + methane, C = isobutane, CC(C)C + CC1CCC(F)C1	exchange of groups with methane	3.6	1.1
CC(C)(C)C1CCC(F)C1 + chlorine, ClCl = CC(C)(C)C1CCC(F)C1Cl + hydrogen chloride, Cl	chlorination of a saturated carbon	-30.2	-29.4
CC(C)(C)C1CCC(F)C1 + methane, C = ethane, CC + CC(C)C1CCC(F)C1	exchange of groups with methane	3.9	2.5